Geometry, calculated (isolated molecules, Å, at the energy minimum)

25
C11H9ClN2O2
H 0.62 2.83 -0.03
H -1.52 1.94 0.58
N -4.54 -1.35 -0.47
C -2.98 0.46 0.10
C 4.33 -0.05 0.38
C -3.17 -0.84 -0.33
H 3.31 2.74 0.26
C 2.63 1.90 0.22
C 1.23 1.95 0.08
H -2.30 -2.69 -0.97
H 1.83 -1.16 0.33
C 3.00 0.57 0.27
N 1.86 -0.18 0.15
Cl 4.43 -1.16 1.80
C 0.76 0.64 0.06
O -5.46 -0.59 -0.22
C -0.82 -1.19 -0.51
C -1.69 0.94 0.23
H 0.01 -1.83 -0.78
H 5.09 0.72 0.52
O -4.68 -2.52 -0.82
H -3.84 1.08 0.33
H 4.59 -0.65 -0.48
C -2.11 -1.68 -0.63
C -0.59 0.12 -0.07

Structure: O=[N+]([O-])c1ccc(-c2ccc(CCl)[nH]2)cc1